Enthalpies of isomers (computed, isolated molecules, 298.15 K)

C11H16N4O5S2 (±0.3 kcal/mol):

{"isomer": "O=C(OCNS(=O)(=O)[C@H]1CC[C@H]2OCC[C@@H]2C1)c1nnns1", "relative_enthalpy_kcal_per_mol": 3.0}
{"isomer": "O=C(OCNS(=O)(=O)[C@H]1CC[C@@H]2OCC[C@@H]2C1)c1nnns1", "relative_enthalpy_kcal_per_mol": 2.9}
{"isomer": "O=C(OCNS(=O)(=O)[C@H]1CC[C@@H]2OCC[C@H]2C1)c1nnns1", "relative_enthalpy_kcal_per_mol": 0.7}
{"isomer": "O=C(OCNS(=O)(=O)[C@H]1CC[C@H]2OCC[C@H]2C1)c1nnns1", "relative_enthalpy_kcal_per_mol": 0.0}

C6H7F2NO (±0.2 kcal/mol):

{"isomer": "CC#C/C(CC(F)F)=N/O", "relative_enthalpy_kcal_per_mol": 0.6}
{"isomer": "CC#C/C(CC(F)F)=N\\O", "relative_enthalpy_kcal_per_mol": 0.0}

C5H7BrO (±0.17 kcal/mol):

{"isomer": "CCC(=O)/C=C\\Br", "relative_enthalpy_kcal_per_mol": 2.8}
{"isomer": "CCC(=O)/C=C/Br", "relative_enthalpy_kcal_per_mol": 0.0}

C9H7BrF3NO (±0.7 kcal/mol):

{"isomer": "O=N[C@H](CBr)c1ccc(C(F)(F)F)cc1", "relative_enthalpy_kcal_per_mol": 62.8}
{"isomer": "O=N[C@H](Br)Cc1ccc(C(F)(F)F)cc1", "relative_enthalpy_kcal_per_mol": 62.4}
{"isomer": "O/N=C(\\Br)Cc1ccc(C(F)(F)F)cc1", "relative_enthalpy_kcal_per_mol": 44.8}
{"isomer": "C=Cc1ccnc(Br)c1COC(F)(F)F", "relative_enthalpy_kcal_per_mol": 30.1}
{"isomer": "O=C(N[C@H](Br)C(F)(F)F)c1ccccc1", "relative_enthalpy_kcal_per_mol": 2.1}
{"isomer": "O=C(NCBr)c1cccc(C(F)(F)F)c1", "relative_enthalpy_kcal_per_mol": 0.4}
{"isomer": "O=C(NCC(F)(F)F)c1cccc(Br)c1", "relative_enthalpy_kcal_per_mol": 0.2}
{"isomer": "O=C(CC(F)(F)F)Nc1cccc(Br)c1", "relative_enthalpy_kcal_per_mol": 0.0}
{"isomer": "O=C(CBr)Nc1cccc(C(F)(F)F)c1", "relative_enthalpy_kcal_per_mol": 0.0}

C11H12BF3N2O5 (±0.3 kcal/mol):

{"isomer": "NC(=O)/C=C/CNc1c(OC(F)(F)F)cc(O)cc1B(O)O", "relative_enthalpy_kcal_per_mol": 0.1}
{"isomer": "NC(=O)/C=C\\CNc1c(OC(F)(F)F)cc(O)cc1B(O)O", "relative_enthalpy_kcal_per_mol": 0.0}

C10H14N4OS (±0.3 kcal/mol):

{"isomer": "O=C(N[C@H]1CC[C@@H]2CNC[C@H]21)c1ncsn1", "relative_enthalpy_kcal_per_mol": 11.0}
{"isomer": "O=C(N[C@H]1CC[C@H]2CNC[C@@H]21)c1ncsn1", "relative_enthalpy_kcal_per_mol": 10.7}
{"isomer": "O=C(N[C@H]1CC[C@H]2CNC[C@H]21)c1ncsn1", "relative_enthalpy_kcal_per_mol": 0.2}
{"isomer": "O=C(N[C@H]1CC[C@@H]2CNC[C@@H]21)c1ncsn1", "relative_enthalpy_kcal_per_mol": 0.0}